**Electron affinities of radicals (calculated, gas phase, 298.15 K, ±0.5 kcal/mol)**

radical,anion,electron affinity (kcal/mol)
Cc1ccc(C(O)C=C[O])cc1,Cc1ccc(C(O)C=C[O-])cc1,55.7
C[Si](C)(C)c1cccc([N]Cc2ccccc2)c1,C[Si](C)(C)c1cccc([N-]Cc2ccccc2)c1,45.6
Cc1cc(C[NH])oc1C#N,Cc1cc(C[NH-])oc1C#N,33.2
[O]CC=CC(=O)C1CC1,O=C(C=CC[O-])C1CC1,55.0
O=C(C=CCO)[C]1CC1,O=C(C=CCO)[C-]1CC1,54.4
c1ccc([N]CC2CC2)cc1,c1ccc([N-]CC2CC2)cc1,39.8
CSC(C)C[CH]C=O,CSC(C)C[CH-]C=O,45.2
[O]C(=O)CCC(=O)O,O=C([O-])CCC(=O)O,100.8
O=C(O)[CH]CC(=O)O,O=C(O)[CH-]CC(=O)O,58.2
[NH]C(=O)CC(=O)c1cccc(-c2ccccc2)c1,[NH-]C(=O)CC(=O)c1cccc(-c2ccccc2)c1,79.2
NC(=O)[CH]C(=O)c1cccc(-c2ccccc2)c1,NC(=O)[CH-]C(=O)c1cccc(-c2ccccc2)c1,70.0